Calculated reaction enthalpies from bond strengths (gas phase, 298.15 K, bond dissociation enthalpies in kJ/mol, ±2 kJ/mol)

O=[N+]([O-])c1ccc(BCCl)cc1 + ClCl (chlorine) → Cl (hydrogen chloride) + O=[N+]([O-])c1ccc(BCCl)c(Cl)c1: ΔH -111.8 kJ/mol
  broken: H-C in O=[N+]([O-])c1ccc(BCCl)cc1 473.1, Cl-Cl in ClCl (chlorine) 242.0
  formed: H-Cl in Cl (hydrogen chloride) 431.1, C-Cl in O=[N+]([O-])c1ccc(BCCl)c(Cl)c1 395.8